**Bonds broken and formed (computed, gas phase, 298.15 K, bond dissociation enthalpies in kcal/mol, machine-learned potential, ±0.6 kcal/mol)**

COc1cc(Br)cc(-c2ccccc2)c1 + C -> Cc1cc(Br)cc(-c2ccccc2)c1 + CO: ΔH -1.5 kcal/mol
  broken: C-O in COc1cc(Br)cc(-c2ccccc2)c1 102.0, C-H in C 104.7
  formed: C-C in Cc1cc(Br)cc(-c2ccccc2)c1 103.5, O-H in CO 104.7

CCc1ccc(Br)nc1 + [H][H] -> Brc1ccccn1 + CC: ΔH -7.1 kcal/mol
  broken: C-C in CCc1ccc(Br)nc1 103.9, H-H in [H][H] 104.1
  formed: C-H in Brc1ccccn1 114.1, C-H in CC 101.0